## Bond lengths and angles, computed (isolated molecules, atoms numbered as in the SMILES, hydrogens last)

### c1ccc(/N=N/c2cccc3ccncc23)nc1

bond: length (Å)
- C1:C2: 1.391
- C2:C3: 1.385
- C3:C4: 1.396
- C4-N5: 1.428
- N5=N6: 1.251
- N6-C7: 1.422
- C7:C8: 1.377
- C8:C9: 1.407
- C9:C10: 1.373
- C10:C11: 1.414
- C11:C12: 1.415
- C12:C13: 1.367
- C13:N14: 1.361
- N14:C15: 1.313
- C15:C16: 1.421
- C4:N17: 1.330
- N17:C18: 1.334
- C18:C1: 1.389
- C16:C7: 1.423
- C16:C11: 1.414
- C1-H19: 1.080
- C2-H20: 1.081
- C3-H21: 1.078
- C8-H22: 1.080
- C9-H23: 1.081
- C10-H24: 1.082
- C12-H25: 1.081
- C13-H26: 1.081
- C15-H27: 1.081
- C18-H28: 1.082

angle: value (degrees)
- C2-C1-C18: 118.4
- C1-C2-C3: 118.9
- C2-C3-C4: 117.9
- C3-C4-N5: 123.2
- C3-C4-N17: 124.1
- N5-C4-N17: 112.7
- C4-N5-N6: 113.3
- N5-N6-C7: 114.0
- N6-C7-C8: 123.4
- N6-C7-C16: 116.1
- C8-C7-C16: 120.5
- C7-C8-C9: 120.0
- C8-C9-C10: 120.8
- C9-C10-C11: 120.2

### c1ccc(/N=N/c2ccccn2)cc1

bond: length (Å)
- C1:C2: 1.396
- C2:C3: 1.386
- C3:C4: 1.397
- C4-N5: 1.423
- N5=N6: 1.251
- N6-C7: 1.429
- C7:C8: 1.396
- C8:C9: 1.384
- C9:C10: 1.391
- C10:C11: 1.389
- C11:N12: 1.335
- C4:C13: 1.391
- C13:C14: 1.390
- C14:C1: 1.389
- N12:C7: 1.330
- C1-H15: 1.081
- C2-H16: 1.081
- C3-H17: 1.079
- C8-H18: 1.078
- C9-H19: 1.081
- C10-H20: 1.080
- C11-H21: 1.082
- C13-H22: 1.081
- C14-H23: 1.080

angle: value (degrees)
- C2-C1-C14: 120.1
- C1-C2-C3: 120.5
- C2-C3-C4: 119.1
- C3-C4-N5: 124.1
- C3-C4-C13: 120.7
- N5-C4-C13: 115.2
- C4-N5-N6: 114.3
- N5-N6-C7: 113.1
- N6-C7-C8: 122.8
- N6-C7-N12: 113.1
- C8-C7-N12: 124.1
- C7-C8-C9: 117.9
- C8-C9-C10: 118.9
- C9-C10-C11: 118.4

### c1ccc(/N=N/c2ccn[nH]2)cc1

bond: length (Å)
- C1:C2: 1.389
- C2:C3: 1.390
- C3:C4: 1.392
- C4-N5: 1.418
- N5=N6: 1.259
- N6-C7: 1.390
- C7:C8: 1.381
- C8:C9: 1.404
- C9:N10: 1.334
- N10:N11: 1.338
- C4:C12: 1.397
- C12:C13: 1.385
- C13:C1: 1.395
- N11:C7: 1.354
- C1-H14: 1.081
- C2-H15: 1.080
- C3-H16: 1.081
- C8-H17: 1.074
- C9-H18: 1.076
- N11-H19: 1.003
- C12-H20: 1.079
- C13-H21: 1.081

angle: value (degrees)
- C2-C1-C13: 120.1
- C1-C2-C3: 119.8
- C2-C3-C4: 119.9
- C3-C4-N5: 115.4
- C3-C4-C12: 120.5
- N5-C4-C12: 124.0
- C4-N5-N6: 114.4
- N5-N6-C7: 112.8
- N6-C7-C8: 128.0
- N6-C7-N11: 125.2
- C8-C7-N11: 106.7
- C7-C8-C9: 104.2
- C8-C9-N10: 111.8
- C9-N10-N11: 104.7

### c1ccc(/N=N/c2ccno2)cc1

bond: length (Å)
- C1:C2: 1.390
- C2:C3: 1.390
- C3:C4: 1.392
- C4-N5: 1.417
- N5=N6: 1.257
- N6-C7: 1.392
- C7:C8: 1.362
- C8:C9: 1.412
- C9:N10: 1.313
- N10:O11: 1.384
- C4:C12: 1.398
- C12:C13: 1.385
- C13:C1: 1.396
- O11:C7: 1.341
- C1-H14: 1.081
- C2-H15: 1.080
- C3-H16: 1.081
- C8-H17: 1.073
- C9-H18: 1.077
- C12-H19: 1.079
- C13-H20: 1.081

angle: value (degrees)
- C2-C1-C13: 120.2
- C1-C2-C3: 119.8
- C2-C3-C4: 119.8
- C3-C4-N5: 115.1
- C3-C4-C12: 120.7
- N5-C4-C12: 124.2
- C4-N5-N6: 114.2
- N5-N6-C7: 112.0
- N6-C7-C8: 135.6
- N6-C7-O11: 113.7
- C8-C7-O11: 110.7
- C7-C8-C9: 102.7
- C8-C9-N10: 112.3
- C9-N10-O11: 105.7

### c1ccc(/N=N/c2cn[nH]n2)cc1

bond: length (Å)
- C1:C2: 1.389
- C2:C3: 1.390
- C3:C4: 1.391
- C4-N5: 1.421
- N5=N6: 1.255
- N6-C7: 1.399
- C7:C8: 1.407
- C8:N9: 1.328
- N9:N10: 1.328
- N10:N11: 1.316
- C4:C12: 1.397
- C12:C13: 1.385
- C13:C1: 1.396
- N11:C7: 1.334
- C1-H14: 1.081
- C2-H15: 1.080
- C3-H16: 1.081
- C8-H17: 1.073
- N10-H18: 1.004
- C12-H19: 1.079
- C13-H20: 1.081

angle: value (degrees)
- C2-C1-C13: 120.1
- C1-C2-C3: 119.8
- C2-C3-C4: 119.9
- C3-C4-N5: 115.3
- C3-C4-C12: 120.6
- N5-C4-C12: 124.1
- C4-N5-N6: 114.1
- N5-N6-C7: 112.1
- N6-C7-C8: 132.3
- N6-C7-N11: 118.7
- C8-C7-N11: 109.0
- C7-C8-N9: 108.1
- C8-N9-N10: 103.2
- N9-N10-N11: 117.0

### c1ccc(/N=N/c2cnsn2)nc1

bond: length (Å)
- C1:C2: 1.391
- C2:C3: 1.384
- C3:C4: 1.395
- C4-N5: 1.429
- N5=N6: 1.253
- N6-C7: 1.410
- C7:C8: 1.426
- C8:N9: 1.317
- N9:S10: 1.634
- S10:N11: 1.619
- C4:N12: 1.330
- N12:C13: 1.334
- C13:C1: 1.389
- N11:C7: 1.321
- C1-H14: 1.080
- C2-H15: 1.080
- C3-H16: 1.078
- C8-H17: 1.077
- C13-H18: 1.082

angle: value (degrees)
- C2-C1-C13: 118.5
- C1-C2-C3: 118.9
- C2-C3-C4: 117.7
- C3-C4-N5: 123.2
- C3-C4-N12: 124.3
- N5-C4-N12: 112.5
- C4-N5-N6: 113.4
- N5-N6-C7: 111.9
- N6-C7-C8: 128.1
- N6-C7-N11: 117.9
- C8-C7-N11: 114.0
- C7-C8-N9: 113.1
- C8-N9-S10: 106.8
- N9-S10-N11: 99.4